# Effects of one substituent (calculated, gas phase, 298.15 K, ±0.5 kcal/mol)

## Bond dissociation enthalpy

| substituent | molecule | product | bond dissociation enthalpy (kcal/mol) |
| --- | --- | --- | --- |
| amino | NC(=O)CCC(=O)O | NC(=O)C[CH]C(=O)O + [H] | 93.5 |
| 4-chlorophenyl | O=C(O)CCC(=O)c1ccc(Cl)cc1 | O=C(O)[CH]CC(=O)c1ccc(Cl)cc1 + [H] | 95.0 |
| H | O=CCCC(=O)O | O=CC[CH]C(=O)O + [H] | 95.5 |
| 4-(trifluoromethyl)phenyl | O=C(O)CCC(=O)c1ccc(C(F)(F)F)cc1 | O=C(O)[CH]CC(=O)c1ccc(C(F)(F)F)cc1 + [H] | 95.5 |
| methylthio | CSC(=O)CCC(=O)O | CSC(=O)C[CH]C(=O)O + [H] | 95.6 |
| methyl | CC(=O)CCC(=O)O | CC(=O)C[CH]C(=O)O + [H] | 95.7 |
| mercapto | O=C(O)CCC(=O)S | O=C(O)[CH]CC(=O)S + [H] | 95.8 |
| cyano | N#CC(=O)CCC(=O)O | N#CC(=O)C[CH]C(=O)O + [H] | 96.4 |

| substituent | molecule | product | bond dissociation enthalpy (kcal/mol) |
| --- | --- | --- | --- |
| H | c1ccc(-c2ccccc2)cc1 (biphenyl) | [c]1cccc(-c2ccccc2)c1 + [H] | 112.6 |
| formyl | O=Cc1ccccc1-c1ccccc1 | O=Cc1cc[c]cc1-c1ccccc1 + [H] | 112.7 |
| aminomethyl | NCc1ccccc1-c1ccccc1 | NCc1cc[c]cc1-c1ccccc1 + [H] | 112.7 |
| methoxycarbonyl | COC(=O)c1ccccc1-c1ccccc1 | COC(=O)c1cc[c]cc1-c1ccccc1 + [H] | 112.7 |
| carboxy | O=C(O)c1ccccc1-c1ccccc1 | O=C(O)c1cc[c]cc1-c1ccccc1 + [H] | 112.7 |
| acetyl | CC(=O)c1ccccc1-c1ccccc1 | CC(=O)c1cc[c]cc1-c1ccccc1 + [H] | 112.8 |
| ethyl | CCc1ccccc1-c1ccccc1 | CCc1cc[c]cc1-c1ccccc1 + [H] | 112.8 |
| methyl | Cc1ccccc1-c1ccccc1 | Cc1cc[c]cc1-c1ccccc1 + [H] | 112.8 |
| cyclopropyl | c1ccc(-c2ccccc2C2CC2)cc1 | [c]1ccc(C2CC2)c(-c2ccccc2)c1 + [H] | 112.8 |
| hydroxymethyl | OCc1ccccc1-c1ccccc1 | OCc1cc[c]cc1-c1ccccc1 + [H] | 112.8 |
| isopropyl | CC(C)c1ccccc1-c1ccccc1 | CC(C)c1cc[c]cc1-c1ccccc1 + [H] | 112.8 |
| phenyl | c1ccc(-c2ccccc2-c2ccccc2)cc1 | [c]1ccc(-c2ccccc2)c(-c2ccccc2)c1 + [H] | 112.8 |
| carbamoyl | NC(=O)c1ccccc1-c1ccccc1 | NC(=O)c1cc[c]cc1-c1ccccc1 + [H] | 112.8 |
| methylthio | CSc1ccccc1-c1ccccc1 | CSc1cc[c]cc1-c1ccccc1 + [H] | 112.8 |
| tert-butyl | CC(C)(C)c1ccccc1-c1ccccc1 | CC(C)(C)c1cc[c]cc1-c1ccccc1 + [H] | 112.8 |
| ethynyl | C#Cc1ccccc1-c1ccccc1 | C#Cc1cc[c]cc1-c1ccccc1 + [H] | 112.9 |
| vinyl | C=Cc1ccccc1-c1ccccc1 | C=Cc1cc[c]cc1-c1ccccc1 + [H] | 112.9 |
| trifluoromethyl | FC(F)(F)c1ccccc1-c1ccccc1 | FC(F)(F)c1cc[c]cc1-c1ccccc1 + [H] | 112.9 |
| methylsulfonyl | CS(=O)(=O)c1ccccc1-c1ccccc1 | CS(=O)(=O)c1cc[c]cc1-c1ccccc1 + [H] | 112.9 |
| cyano | N#Cc1ccccc1-c1ccccc1 | N#Cc1cc[c]cc1-c1ccccc1 + [H] | 113.0 |
| bromo | Brc1ccccc1-c1ccccc1 | Brc1cc[c]cc1-c1ccccc1 + [H] | 113.2 |
| acetoxy | CC(=O)Oc1ccccc1-c1ccccc1 | CC(=O)Oc1cc[c]cc1-c1ccccc1 + [H] | 113.2 |
| nitro | O=[N+]([O-])c1ccccc1-c1ccccc1 | O=[N+]([O-])c1cc[c]cc1-c1ccccc1 + [H] | 113.2 |
| mercapto | Sc1ccccc1-c1ccccc1 | Sc1cc[c]cc1-c1ccccc1 + [H] | 113.3 |
| chloro | Clc1ccccc1-c1ccccc1 | Clc1cc[c]cc1-c1ccccc1 + [H] | 113.3 |
| dimethylamino | CN(C)c1ccccc1-c1ccccc1 | CN(C)c1cc[c]cc1-c1ccccc1 + [H] | 113.3 |
| acetamido | CC(=O)Nc1ccccc1-c1ccccc1 | CC(=O)Nc1cc[c]cc1-c1ccccc1 + [H] | 113.3 |
| fluoro | Fc1ccccc1-c1ccccc1 | Fc1cc[c]cc1-c1ccccc1 + [H] | 113.5 |
| methoxy | COc1ccccc1-c1ccccc1 | COc1cc[c]cc1-c1ccccc1 + [H] | 113.6 |
| hydroxy | Oc1ccccc1-c1ccccc1 | Oc1cc[c]cc1-c1ccccc1 + [H] | 113.6 |
| amino | Nc1ccccc1-c1ccccc1 | Nc1cc[c]cc1-c1ccccc1 + [H] | 113.6 |

## Deprotonation enthalpy

| substituent | molecule | product | deprotonation enthalpy (kcal/mol) |
| --- | --- | --- | --- |
| methylsulfonyl | COC(=O)CNCS(C)(=O)=O | COC(=O)C[N-]CS(C)(=O)=O | 362.6 |
| cyano | COC(=O)CNCC#N | COC(=O)C[N-]CC#N | 368.8 |
| carbamoyl | COC(=O)CNCC(N)=O | COC(=O)C[N-]CC(N)=O | 371.0 |
| trifluoromethyl | COC(=O)CNCC(F)(F)F | COC(=O)C[N-]CC(F)(F)F | 372.1 |
| acetamido | COC(=O)CNCNC(C)=O | COC(=O)C[N-]CNC(C)=O | 373.4 |
| formyl | COC(=O)CNCC=O | COC(=O)C[N-]CC=O | 374.0 |
| hydroxy | COC(=O)CNCO | COC(=O)C[N-]CO | 375.1 |
| hydroxymethyl | COC(=O)CNCCO | COC(=O)C[N-]CCO | 375.4 |
| acetyl | COC(=O)CNCC(C)=O | COC(=O)C[N-]CC(C)=O | 376.4 |
| methoxy | COCNCC(=O)OC | COC[N-]CC(=O)OC | 377.1 |
| benzyl | COC(=O)CNCCc1ccccc1 | COC(=O)C[N-]CCc1ccccc1 | 378.8 |
| ethynyl | C#CCNCC(=O)OC | C#CC[N-]CC(=O)OC | 379.1 |
| methoxycarbonyl | COC(=O)CNCC(=O)OC | COC(=O)C[N-]CC(=O)OC | 379.2 |
| phenyl | COC(=O)CNCc1ccccc1 | COC(=O)C[N-]Cc1ccccc1 | 379.7 |
| aminomethyl | COC(=O)CNCCN | COC(=O)C[N-]CCN | 380.0 |
| dimethylamino | COC(=O)CNCN(C)C | COC(=O)C[N-]CN(C)C | 380.5 |
| tert-butyl | COC(=O)CNCC(C)(C)C | COC(=O)C[N-]CC(C)(C)C | 380.9 |
| amino | COC(=O)CNCN | COC(=O)C[N-]CN | 381.0 |
| isopropyl | COC(=O)CNCC(C)C | COC(=O)C[N-]CC(C)C | 382.6 |
| vinyl | C=CCNCC(=O)OC | C=CC[N-]CC(=O)OC | 382.8 |
| ethyl | CCCNCC(=O)OC | CCC[N-]CC(=O)OC | 383.8 |
| cyclopropyl | COC(=O)CNCC1CC1 | COC(=O)C[N-]CC1CC1 | 383.9 |
| methyl | CCNCC(=O)OC | CC[N-]CC(=O)OC | 384.5 |
| H | CNCC(=O)OC | C[N-]CC(=O)OC | 385.8 |